# Computed geometry (gas phase, Å, at the energy minimum)

## C#Cc1nnc2c(CC(=O)[C@@H](C)N)coc2c1O, C12H11N3O3

29
C12H11N3O3
H 0.94 0.03 1.69
C -0.35 -0.06 -1.02
N 0.82 2.16 1.68
C 1.59 0.91 1.75
C 2.52 0.82 0.55
H 3.01 1.73 3.14
C 1.05 0.13 -1.33
C -2.04 -1.63 -1.64
H 2.80 1.33 -1.49
O 0.29 -1.71 -2.44
N -1.15 0.65 -0.23
N -2.40 0.25 -0.12
C -2.83 -0.84 -0.79
C 2.38 0.84 3.05
O 3.66 0.42 0.64
O -2.49 -2.71 -2.29
H -3.43 -2.82 -2.07
C -0.74 -1.20 -1.73
H 3.02 -0.03 3.07
C -4.20 -1.22 -0.63
H -0.03 2.01 1.15
C 1.36 -0.88 -2.18
H 1.41 2.14 -0.73
C 1.96 1.20 -0.82
H 2.27 -1.14 -2.67
H -6.34 -1.97 -0.48
H 0.55 2.43 2.61
C -5.33 -1.64 -0.57
H 1.70 0.80 3.90

Rotational constants (GHz): 0.804, 0.262, 0.214

## COCCC(=N)OCN, C5H12N2O2

21
C5H12N2O2
H -1.85 -1.19 -2.33
H -0.79 0.95 -4.01
H 1.57 1.27 3.21
C 1.06 -0.15 0.24
N -1.40 -0.61 0.13
H -1.27 -0.69 1.14
H -2.11 0.54 -2.07
O 0.28 -0.23 2.59
H -0.57 -0.65 -4.25
H 0.97 -1.82 1.60
H 1.30 0.91 0.25
C 0.53 1.12 2.91
H 1.81 -0.62 -0.40
O -0.18 -0.12 -1.74
C -1.43 -0.20 -2.48
C 1.18 -0.75 1.64
H -0.12 1.37 3.75
C -0.29 -0.33 -0.41
H 2.21 -0.62 1.99
N -1.19 0.04 -3.86
H 0.30 1.79 2.08

Rotational constants (GHz): 4.581, 0.667, 0.645

## NCc1cccc(-c2ccncc2)c1, C12H12N2

26
C12H12N2
H -2.74 1.23 2.34
H -0.90 1.63 3.71
C 1.64 -1.23 -1.29
C 0.44 -0.56 -1.57
C -1.83 -0.07 -0.65
C -2.09 0.88 1.55
H -3.72 0.37 0.24
N 2.13 -1.51 -3.62
N 0.91 0.49 3.50
H 1.18 0.44 0.84
H 0.40 2.37 2.79
C 0.12 -0.39 -2.92
H -2.26 -0.47 -1.56
C -0.44 -0.06 -0.49
C 0.10 0.42 0.70
C 0.99 -0.87 -3.89
C -0.10 1.42 2.99
C -0.71 0.89 1.72
C -2.65 0.40 0.37
H 0.75 -0.74 -4.94
H 1.35 0.87 4.33
H 1.94 -1.41 -0.26
C 2.43 -1.67 -2.33
H -0.77 0.14 -3.21
H 0.48 -0.38 3.76
H 3.36 -2.19 -2.12

Rotational constants (GHz): 1.437, 0.394, 0.319

## C=C[C@@H](Br)CCc1ccc([N+](=O)[O-])cc1, C11H12BrNO2

27
C11H12BrNO2
C 0.06 -2.76 1.01
H -1.25 0.10 2.21
O -1.28 -4.59 1.44
C 0.15 1.75 -1.28
H -1.73 -2.34 2.10
C -0.56 -0.57 1.71
H -2.31 2.41 -3.63
N -0.23 -4.20 0.95
H -0.69 3.56 -2.21
C -0.76 2.48 -2.21
C 0.87 1.43 1.16
C -0.84 -1.92 1.65
H 0.66 1.82 2.16
H 2.38 -0.53 0.04
H 0.21 3.26 0.23
H 0.01 0.67 -1.38
C 1.49 -0.92 0.49
Br 2.00 2.05 -1.88
H -1.06 2.06 0.42
O 0.60 -4.92 0.40
C 0.60 -0.05 1.13
C 1.22 -2.28 0.43
H 1.90 -2.97 -0.06
H 1.92 1.62 0.95
C -1.65 1.86 -2.99
H -1.72 0.78 -3.00
C -0.00 2.20 0.16

Rotational constants (GHz): 0.843, 0.201, 0.195

## CC(=O)C[C@@](O)(C#N)OC(F)(F)F, C6H6F3NO3

19
C6H6F3NO3
C -1.42 0.64 1.85
C 1.18 -1.07 -0.35
F -2.81 1.76 -0.25
O -1.71 -0.89 0.15
H 1.17 0.42 1.20
C -0.86 0.08 0.60
H 0.53 -1.15 1.67
H 3.01 -1.62 -1.28
N -1.76 1.07 2.87
H -1.22 -1.39 -0.52
H 2.93 0.06 -0.70
H 3.15 -1.25 0.46
C 0.56 -0.41 0.87
F -2.08 0.83 -2.04
C 2.67 -0.98 -0.48
O 0.49 -1.67 -1.16
F -1.42 2.80 -1.52
O -0.67 1.15 -0.35
C -1.75 1.62 -1.02

Rotational constants (GHz): 1.083, 0.639, 0.504

## O=C1C[C@@H](O)CN1Cc1ccccc1, C11H13NO2

27
C11H13NO2
H 2.49 -1.87 -0.16
H 2.96 -0.80 1.96
H -2.05 1.62 1.25
H -4.02 0.18 1.66
H -4.47 -1.75 0.18
C -2.74 -1.40 -1.05
N 1.06 0.68 -0.24
H 3.55 1.51 0.48
H -2.94 -2.24 -1.70
C 2.82 -0.83 -0.23
C -2.24 0.77 0.61
H -0.96 -0.81 -2.10
C -1.63 -0.60 -1.28
H 0.61 -0.37 1.54
H 3.82 -0.82 -0.66
H -0.24 2.29 -0.16
C -3.60 -1.13 0.01
C 2.75 -0.14 1.13
C 1.31 0.38 1.16
C -3.35 -0.04 0.84
C 1.82 -0.08 -1.08
C -0.15 1.34 -0.68
H 1.23 1.28 1.77
O 3.68 0.92 1.23
C -1.38 0.50 -0.45
O 1.69 -0.14 -2.29
H -0.02 1.54 -1.75

Rotational constants (GHz): 1.466, 0.410, 0.368